Electron affinities of radicals (computed, isolated molecules, 298.15 K, machine-learned potential, ±1.7 kJ/mol):

radical: anion | electron affinity (kJ/mol)
- O=C[CH]C=S: O=C[CH-]C=S | 303.8